Bonds broken and formed (calculated, gas phase, 298.15 K, bond dissociation enthalpies in kJ/mol, ±3 kJ/mol):

C=C(C)CC(=O)ON=Cc1ccc(C)cc1 + ClCl (chlorine) -> Cl (hydrogen chloride) + C=C(C)CC(=O)ON=Cc1ccc(CCl)cc1: ΔH -111.8 kJ/mol
  broken: H-C in C=C(C)CC(=O)ON=Cc1ccc(C)cc1 368.7, Cl-Cl in ClCl (chlorine) 242.0
  formed: H-Cl in Cl (hydrogen chloride) 431.1, C-Cl in C=C(C)CC(=O)ON=Cc1ccc(CCl)cc1 291.4